Bonds broken and formed, computed (gas phase, 298.15 K, bond dissociation enthalpies in kcal/mol, from a machine-learned potential, ±0.4 kcal/mol):

CN=CSC + C → CN=C(C)SC + [H][H]: ΔH 9.4 kcal/mol
  broken: C-H in CN=CSC 95.8, C-H in C 104.7
  formed: C-C in CN=C(C)SC 87.0, H-H in [H][H] 104.1